**Bond lengths and angles of N#C[C@@H]1CC[C@@](C=O)(Oc2cccc(O)c2)C1, calculated (isolated molecules, atoms numbered as in the SMILES, hydrogens last)**

| bond | length (Å) |
| --- | --- |
| N1#C2 | 1.157 |
| C2-C3 | 1.460 |
| C3-C4 | 1.532 |
| C4-C5 | 1.521 |
| C5-C6 | 1.545 |
| C6-C7 | 1.522 |
| C7=O8 | 1.204 |
| C6-O9 | 1.420 |
| O9-C10 | 1.370 |
| C10:C11 | 1.393 |
| C11:C12 | 1.393 |
| C12:C13 | 1.385 |
| C13:C14 | 1.395 |
| C14-O15 | 1.362 |
| C14:C16 | 1.385 |
| C6-C17 | 1.540 |
| C17-C3 | 1.539 |
| C16:C10 | 1.392 |

| angle | value (degrees) |
| --- | --- |
| N1-C2-C3 | 179.2 |
| C2-C3-C4 | 114.0 |
| C2-C3-C17 | 113.1 |
| C4-C3-C17 | 103.2 |
| C3-C4-C5 | 101.4 |
| C4-C5-C6 | 104.5 |
| C5-C6-C7 | 106.3 |
| C5-C6-O9 | 106.1 |
| C5-C6-C17 | 105.5 |
| C7-C6-O9 | 109.7 |
| C7-C6-C17 | 113.7 |
| O9-C6-C17 | 114.8 |
| C6-C7-O8 | 123.8 |
| C6-O9-C10 | 118.9 |